## Calculated conformers (isolated molecules, atoms numbered as in the SMILES, hydrogens last, from a machine-learned potential, ±0.1 kcal/mol)

### CC(=O)O[C@H](O)/C=C\C(=O)C(C)=O

{"conformer": "1", "shape": "C1-C2-O4-C5 -175°; C2-O4-C5-O6 -71°; O4-C5-O6-H18 73°; O4-C5-C7-C8 -78°; C7-C8-C9-O10 6°; hydrogen bond O6-H···O3 2.20 Å", "delta_e_kcal_per_mol": 0.00}
{"conformer": "2", "shape": "C1-C2-O4-C5 178°; C2-O4-C5-O6 -163°; O4-C5-O6-H18 -66°; O4-C5-C7-C8 68°; C7-C8-C9-O10 16°; hydrogen bond O6-H···O10 1.80 Å", "delta_e_kcal_per_mol": 1.98}
{"conformer": "3", "shape": "C1-C2-O4-C5 -179°; C2-O4-C5-O6 60°; O4-C5-O6-H18 -66°; O4-C5-C7-C8 -80°; C7-C8-C9-O10 5°; hydrogen bond O6-H···O3 2.09 Å", "delta_e_kcal_per_mol": 1.99}
{"conformer": "4", "shape": "C1-C2-O4-C5 180°; C2-O4-C5-O6 60°; O4-C5-O6-H18 -66°; O4-C5-C7-C8 -79°; C7-C8-C9-O10 4°; hydrogen bond O6-H···O3 2.09 Å", "delta_e_kcal_per_mol": 2.00}
{"conformer": "5", "shape": "C1-C2-O4-C5 180°; C2-O4-C5-O6 -119°; O4-C5-O6-H18 -70°; O4-C5-C7-C8 23°; C7-C8-C9-O10 -131°; hydrogen bond O6-H···O13 2.00 Å", "delta_e_kcal_per_mol": 2.71}

### CC(=O)O[C@H](O)/C=C/C(=O)C1CC1

{"conformer": "1", "shape": "C1-C2-O4-C5 -179°; C2-O4-C5-O6 -66°; O4-C5-O6-H18 72°; O4-C5-C7-C8 130°; C7-C8-C9-O10 -5°; hydrogen bond O6-H···O3 2.15 Å", "delta_e_kcal_per_mol": 0.00}
{"conformer": "2", "shape": "C1-C2-O4-C5 179°; C2-O4-C5-O6 -67°; O4-C5-O6-H18 72°; O4-C5-C7-C8 130°; C7-C8-C9-O10 -3°; hydrogen bond O6-H···O3 2.16 Å", "delta_e_kcal_per_mol": 0.11}
{"conformer": "3", "shape": "C1-C2-O4-C5 -180°; C2-O4-C5-O6 -66°; O4-C5-O6-H18 72°; O4-C5-C7-C8 -9°; C7-C8-C9-O10 0°; hydrogen bond O6-H···O3 2.16 Å", "delta_e_kcal_per_mol": 0.89}
{"conformer": "4", "shape": "C1-C2-O4-C5 -179°; C2-O4-C5-O6 -66°; O4-C5-O6-H18 71°; O4-C5-C7-C8 -115°; C7-C8-C9-O10 -2°; hydrogen bond O6-H···O3 2.16 Å", "delta_e_kcal_per_mol": 1.14}
{"conformer": "5", "shape": "C1-C2-O4-C5 178°; C2-O4-C5-O6 59°; O4-C5-O6-H18 -67°; O4-C5-C7-C8 143°; C7-C8-C9-O10 -4°; hydrogen bond O6-H···O3 2.05 Å", "delta_e_kcal_per_mol": 1.92}

### CC(=O)O[C@H](O)/C=C/C(=O)F

{"conformer": "1", "shape": "C1-C2-O4-C5 -179°; C2-O4-C5-O6 -66°; O4-C5-O6-H16 72°; O4-C5-C7-C8 131°; C7-C8-C9-O10 179°; hydrogen bond O6-H···O3 2.16 Å", "delta_e_kcal_per_mol": 0.00}
{"conformer": "2", "shape": "C1-C2-O4-C5 -178°; C2-O4-C5-O6 -67°; O4-C5-O6-H16 72°; O4-C5-C7-C8 -8°; C7-C8-C9-O10 -180°; hydrogen bond O6-H···O3 2.17 Å", "delta_e_kcal_per_mol": 0.61}
{"conformer": "3", "shape": "C1-C2-O4-C5 -179°; C2-O4-C5-O6 -67°; O4-C5-O6-H16 72°; O4-C5-C7-C8 -117°; C7-C8-C9-O10 179°; hydrogen bond O6-H···O3 2.17 Å", "delta_e_kcal_per_mol": 1.03}
{"conformer": "4", "shape": "C1-C2-O4-C5 178°; C2-O4-C5-O6 59°; O4-C5-O6-H16 -66°; O4-C5-C7-C8 146°; C7-C8-C9-O10 -180°; hydrogen bond O6-H···O3 2.06 Å", "delta_e_kcal_per_mol": 2.06}
{"conformer": "5", "shape": "C1-C2-O4-C5 179°; C2-O4-C5-O6 56°; O4-C5-O6-H16 -66°; O4-C5-C7-C8 -112°; C7-C8-C9-O10 -180°; hydrogen bond O6-H···O3 2.05 Å", "delta_e_kcal_per_mol": 2.54}

### CC(=O)O[C@H](O)/C=C\C(=O)c1ccc(N)cc1

{"conformer": "1", "shape": "C1-C2-O4-C5 -173°; C2-O4-C5-O6 -71°; O4-C5-O6-H22 72°; O4-C5-C7-C8 -89°; C7-C8-C9-O10 19°; hydrogen bond O6-H···O3 2.18 Å", "delta_e_kcal_per_mol": 0.00}
{"conformer": "2", "shape": "C1-C2-O4-C5 -174°; C2-O4-C5-O6 -70°; O4-C5-O6-H22 72°; O4-C5-C7-C8 -95°; C7-C8-C9-O10 28°; hydrogen bond O6-H···O3 2.18 Å", "delta_e_kcal_per_mol": 0.02}
{"conformer": "3", "shape": "C1-C2-O4-C5 -180°; C2-O4-C5-O6 -167°; O4-C5-O6-H22 -69°; O4-C5-C7-C8 57°; C7-C8-C9-O10 37°; hydrogen bond O6-H···O10 1.80 Å", "delta_e_kcal_per_mol": 0.09}
{"conformer": "4", "shape": "C1-C2-O4-C5 -172°; C2-O4-C5-O6 -72°; O4-C5-O6-H22 72°; O4-C5-C7-C8 -73°; C7-C8-C9-O10 -3°; hydrogen bond O6-H···O3 2.21 Å", "delta_e_kcal_per_mol": 0.29}
{"conformer": "5", "shape": "C1-C2-O4-C5 -174°; C2-O4-C5-O6 -69°; O4-C5-O6-H22 72°; O4-C5-C7-C8 -107°; C7-C8-C9-O10 -122°; hydrogen bond O6-H···O3 2.17 Å", "delta_e_kcal_per_mol": 0.88}